**Geometry (computed, gas phase, Å, at the energy minimum)**

29
C7H15BN2O4
C -2.211 0.987 -0.329
H -1.270 2.254 -1.752
H -2.032 1.646 0.527
C 1.200 1.417 -2.079
C 0.627 -0.734 0.931
H 1.529 -0.216 1.283
H -2.477 -0.080 2.108
C -1.166 1.223 -1.403
H 0.100 -1.913 3.055
O 0.491 -2.663 2.593
H 3.807 1.683 -0.694
H -1.396 0.575 -2.254
H 0.517 1.613 -0.113
H -1.885 -1.665 1.552
O 2.879 1.448 -0.642
C 0.282 0.980 -0.975
H -0.400 0.832 1.813
H 1.555 -0.762 -0.981
N -0.466 -0.173 1.735
H 1.611 -2.859 -0.336
H 0.821 1.555 -3.085
N 2.450 1.656 -1.968
H -3.199 1.230 -0.725
B 0.846 -2.259 1.348
H -0.168 -1.134 -1.058
C -1.799 -0.588 1.417
O -2.232 -0.369 0.081
C 0.573 -0.490 -0.585
O 1.412 -3.194 0.538

Structure: O/N=C\[C@H]1CCOCN[C@@H](B(O)O)C1

33
C10H12N8O3
H 0.407 1.848 -4.448
H 2.527 -0.589 3.092
H 0.783 1.512 3.660
H -0.944 -1.690 -1.321
N 0.167 -1.360 5.034
H -1.605 1.062 -6.940
H 2.977 -2.785 4.442
C 0.456 0.485 1.195
H -1.823 -0.938 -3.420
C 2.102 -2.163 4.503
C -1.704 -0.909 -1.289
O -1.373 -0.000 -0.221
C -0.045 0.248 -0.095
N 1.060 -2.392 5.257
N 1.769 0.640 1.406
C -1.812 -0.197 -2.622
H -0.774 0.911 4.241
C 0.082 0.680 3.615
N -1.275 0.864 -5.121
N 2.616 0.595 0.382
C 0.712 -0.558 4.156
N 1.939 -1.017 3.792
C 0.893 0.298 -1.102
C -0.652 0.764 -2.814
H -1.325 0.226 2.083
O 0.602 0.172 -2.414
O -0.930 1.412 -6.354
H -2.741 0.368 -2.684
C -0.448 1.217 -4.223
H -2.652 -1.356 -1.004
H -0.805 1.649 -2.189
N -0.389 0.553 2.246
N 2.205 0.452 -0.844

Structure: O/N=C/[C@H]1CCOc2c(NCc3nnc[nH]3)nnnc2O1

24
C7H13NO2S
C 0.362 0.605 -0.364
H -0.021 1.012 1.698
H 1.700 2.150 -1.262
H 2.972 3.494 1.419
C 1.350 1.733 -0.318
O -2.449 0.712 0.567
H 0.530 -2.404 -2.129
C -1.583 -0.281 1.089
H -0.499 0.994 -0.915
C -0.117 0.166 1.021
N 1.805 2.190 0.777
H -2.472 0.591 -0.389
O 2.727 3.222 0.532
C -1.895 -1.630 0.460
H -1.845 -0.359 2.146
H 1.998 -0.708 -0.862
C 0.230 -1.828 -1.255
C 0.987 -0.503 -1.225
H 0.470 -2.431 -0.379
H -2.959 -1.832 0.580
H -1.337 -2.430 0.949
H 0.528 -0.622 1.420
S -1.575 -1.720 -1.317
H 1.091 -0.123 -2.243

Structure: O/N=C/[C@H]1CCSC[C@H](O)C1

24
C7H13NO2S
H -0.900 -0.434 1.450
H -1.368 1.201 1.035
H -0.760 -0.879 -2.098
C 1.405 -0.673 0.327
C 0.480 0.535 0.111
C -0.948 0.281 0.626
H 1.850 -2.676 -0.300
H 1.332 -0.981 1.373
H -2.251 -1.782 -1.845
C 1.063 1.707 0.835
O 1.956 3.708 1.050
H -2.825 -1.447 0.845
C -1.408 -1.316 -1.337
N 1.445 2.729 0.181
C -1.952 -0.249 -0.396
H 0.463 0.801 -0.949
S -0.481 -2.630 -0.516
C 1.163 -1.876 -0.573
H 1.362 -1.618 -1.615
O -3.106 -0.720 0.281
H 2.437 -0.352 0.161
H -2.309 0.577 -1.015
H 2.196 4.415 0.446
H 1.155 1.679 1.920

Structure: O/N=C/[C@H]1CCSC[C@@H](O)C1